# Acidities, calculated (isolated molecules, 298.15 K, ±0.6 kcal/mol)

## CC(Cl)S(C)=O

ion formed	atom	deprotonation enthalpy (kcal/mol)
C[C-](Cl)S(C)=O	C	367.8
[CH2-]S(=O)C(C)Cl	C	369.4

## Nc1ccc(CC(CC(=O)O)C(=O)O)cc1

ion formed	atom	deprotonation enthalpy (kcal/mol)
Nc1ccc(CC(CC(=O)O)C(=O)[O-])cc1	O	338.1
Nc1ccc(C[C-](CC(=O)O)C(=O)O)cc1	C	346.3
Nc1ccc(CC([CH-]C(=O)O)C(=O)O)cc1	C	347.1
[NH-]c1ccc(CC(CC(=O)O)C(=O)O)cc1	N	357.7

## CSC1CC(=O)N(Cl)C1

ion formed	atom	deprotonation enthalpy (kcal/mol)
CSC1[CH-]C(=O)N(Cl)C1	C	352.9

## CC1C=C1c1ccc(N)cc1

ion formed	atom	deprotonation enthalpy (kcal/mol)
CC1C=C1c1ccc([NH-])cc1	N	356.8

## O=C(C=CCS)CC(F)(F)F

ion formed	atom	deprotonation enthalpy (kcal/mol)
O=C(C=CC[S-])CC(F)(F)F	S	336.8
O=C(C=CCS)[CH-]C(F)(F)F	C	341.2

## CC(C)c1ccccc1C(N)=O

ion formed	atom	deprotonation enthalpy (kcal/mol)
CC(C)c1ccccc1C([NH-])=O	N	354.2

## CS(=O)C=CC(=O)OCc1ccccc1

ion formed	atom	deprotonation enthalpy (kcal/mol)
[CH2-]S(=O)C=CC(=O)OCc1ccccc1	C	365.3

## NC1CN(Cc2ccccc2)CCO1

ion formed	atom	deprotonation enthalpy (kcal/mol)
[NH-]C1CN(Cc2ccccc2)CCO1	N	382.4

## CS(=O)(=O)c1ccccc1C(F)F

ion formed	atom	deprotonation enthalpy (kcal/mol)
[CH2-]S(=O)(=O)c1ccccc1C(F)F	C	357.0

## CC(=O)Oc1cc(Br)cc(-c2ccccc2)c1

ion formed	atom	deprotonation enthalpy (kcal/mol)
[CH2-]C(=O)Oc1cc(Br)cc(-c2ccccc2)c1	C	355.6